Calculated positions (Å), a relaxed molecule. Atoms in the order of the SMILES, hydrogens last

32
C11H20O
C 0.170 0.891 2.326
C 0.683 -0.265 1.469
C 0.742 -1.520 2.335
C -0.199 -0.448 0.220
C 0.028 -1.777 -0.507
C 1.447 -1.898 -1.046
C 1.835 -0.663 -1.800
C 1.169 0.487 -1.684
C -0.008 0.713 -0.775
C -1.274 1.005 -1.589
C -2.348 1.723 -0.790
O -1.922 2.998 -0.326
H 0.842 1.078 3.162
H -0.810 0.638 2.738
H 0.062 1.819 1.768
H 1.698 -0.027 1.133
H 1.220 -2.358 1.831
H -0.265 -1.830 2.623
H 1.300 -1.321 3.251
H -1.237 -0.439 0.570
H -0.664 -1.832 -1.351
H -0.210 -2.617 0.144
H 2.158 -2.069 -0.232
H 1.527 -2.770 -1.699
H 2.690 -0.717 -2.463
H 1.486 1.342 -2.272
H 0.202 1.626 -0.212
H -1.685 0.076 -1.993
H -1.015 1.625 -2.454
H -3.259 1.818 -1.389
H -2.604 1.162 0.107
H -1.761 3.552 -1.092

Bonds of each atom but hydrogen, with their lengths:
C1: C2 1.528, H13 1.089, H14 1.093, H15 1.088
C2: C1 1.528, C3 1.526, C4 1.540, H16 1.095
C3: C2 1.526, H17 1.088, H18 1.092, H19 1.091
C4: C2 1.540, C5 1.532, C9 1.541, H20 1.095
C5: C4 1.532, C6 1.523, H21 1.093, H22 1.089
C6: C5 1.523, C7 1.498, H23 1.094, H24 1.092
C7: C6 1.498, C8 1.334, H25 1.083
C8: C7 1.334, C9 1.504, H26 1.085
C9: C4 1.541, C8 1.504, C10 1.533, H27 1.093
C10: C9 1.533, C11 1.519, H28 1.093, H29 1.095
C11: C10 1.519, O12 1.422, H30 1.094, H31 1.089
O12: C11 1.422, H32 0.959

Double bond: C7=C8

SMILES: CC(C)[C@@H]1CCC=C[C@H]1CCO